## Conformers (computed, gas phase, atoms numbered as in the SMILES, hydrogens last, ±0.4 kJ/mol)

### O=Cc1coc(S)n1

conformer: shape | energy above the lowest (kJ/mol)
- 1: O1-C2-C3-C4 0°; O5-C6-S7-H11 179° | 0.0
- 2: O1-C2-C3-C4 0°; O5-C6-S7-H11 0° | 1.8
- 3: O1-C2-C3-C4 179°; O5-C6-S7-H11 180° | 7.5
- 4: O1-C2-C3-C4 -180°; O5-C6-S7-H11 -1° | 10.4

### C=C/C=C(\Cl)C(N)=O

- 1: C1-C2-C3-C4 -179°; C3-C4-C6-N7 179°; C4-C6-N7-H13 179° | 0.0
- 2: C1-C2-C3-C4 26°; C3-C4-C6-N7 -179°; C4-C6-N7-H13 0° | 16.9
- 3: C1-C2-C3-C4 178°; C3-C4-C6-N7 -28°; C4-C6-N7-H13 -174° | 17.5

### COC/C=C\CCl

- 1: C1-O2-C3-C4 72°; O2-C3-C4-C5 -118°; C4-C5-C6-Cl7 112° | 0.0
- 2: C1-O2-C3-C4 -72°; O2-C3-C4-C5 -26°; C4-C5-C6-Cl7 118° | 1.5
- 3: C1-O2-C3-C4 -73°; O2-C3-C4-C5 119°; C4-C5-C6-Cl7 109° | 1.8
- 4: C1-O2-C3-C4 175°; O2-C3-C4-C5 116°; C4-C5-C6-Cl7 109° | 2.1
- 5: C1-O2-C3-C4 -178°; O2-C3-C4-C5 6°; C4-C5-C6-Cl7 120° | 3.1